Bonds broken and formed, calculated (gas phase, 298.15 K, bond dissociation enthalpies in kJ/mol, machine-learned potential, ±1.8 kJ/mol):

O=C(O)CO[SiH3] + Br → O=C(O)Br + CO[SiH3]; broken C-C in O=C(O)CO[SiH3] 366.4, Br-H in Br 364.7; formed C-Br in O=C(O)Br 287.7, C-H in CO[SiH3] 405.1; ΔH 731.1 - 692.8 = 38.3 kJ/mol